## Enthalpies of isomers (computed, isolated molecules, 298.15 K)

### C5H4N2O3 (±0.2 kcal/mol)

| isomer | enthalpy above the lowest of these (kcal/mol) |
| --- | --- |
| C#CCC(=O)/N=C/[N+](=O)[O-] | 2.0 |
| C#CCC(=O)/N=C\[N+](=O)[O-] | 0.0 |

### C14H18ClFN2O3S3 (±0.3 kcal/mol)

| isomer | enthalpy above the lowest of these (kcal/mol) |
| --- | --- |
| C=Cc1cc([C@@H](C)[C@@]2(S(N)(=O)=O)C[C@@H]3[C@H](SCO[C@H]3F)[C@H]2Cl)sn1 | 3.0 |
| C=Cc1cc([C@@H](C)[C@@]2(S(N)(=O)=O)C[C@@H]3[C@@H](SCO[C@@H]3F)[C@@H]2Cl)sn1 | 2.3 |
| C=Cc1cc([C@@H](C)[C@@]2(S(N)(=O)=O)C[C@@H]3[C@H](SCO[C@@H]3F)[C@H]2Cl)sn1 | 0.6 |
| C=Cc1cc([C@@H](C)[C@@]2(S(N)(=O)=O)C[C@@H]3[C@@H](SCO[C@H]3F)[C@H]2Cl)sn1 | 0.0 |

### C5H9O3P (±0.19 kcal/mol)

| isomer | enthalpy above the lowest of these (kcal/mol) |
| --- | --- |
| CP(C)(=O)/C=C\C(=O)O | 0.5 |
| CP(C)(=O)/C=C/C(=O)O | 0.0 |

### C10H19N3O (±0.6 kcal/mol)

| isomer | enthalpy above the lowest of these (kcal/mol) |
| --- | --- |
| O/N=C/[C@@H]1CC[C@H]2CCN[C@@H]2CNC1 | 37.7 |
| CN[C@@H]1[C@@H](C#N)CCCN[C@@H]1COC | 16.1 |
| C1CN[C@@H]2NCO[C@H]3CCNC[C@@]23C1 | 0.0 |

### C8H12O2S (±0.2 kcal/mol)

| isomer | enthalpy above the lowest of these (kcal/mol) |
| --- | --- |
| C=C(C)COC(=O)/C=C\SC | 1.9 |
| C=C(C)COC(=O)/C=C/SC | 0.0 |

### C4H8BNO4 (±0.5 kcal/mol)

| isomer | enthalpy above the lowest of these (kcal/mol) |
| --- | --- |
| CO[C@@H]1NC(=O)[C@H]1B(O)O | 10.5 |
| O=C1N[C@@H](B(O)O)[C@H]1CO | 8.1 |
| N#C[C@@H](O)[C@@H](O)CB(O)O | 6.8 |
| C=CN[C@@H](B(O)O)C(=O)O | 0.0 |

### C11H22N2S (±0.2 kcal/mol)

| isomer | enthalpy above the lowest of these (kcal/mol) |
| --- | --- |
| CC(C)(C)[C@@H]1N[C@@H]2[C@H](CC[C@H]2S)[C@@H]1N | 12.4 |
| CC(C)(C)[C@@H]1N[C@@H]2[C@@H](CC[C@@H]2S)[C@H]1N | 0.1 |
| CC(C)(C)[C@@H]1N[C@@H]2[C@@H](CC[C@@H]2S)[C@@H]1N | 0.1 |
| CC(C)(C)[C@@H]1N[C@@H]2[C@@H](CC[C@H]2S)[C@@H]1N | 0.0 |

### C11H9ClN2 (±0.6 kcal/mol)

| isomer | enthalpy above the lowest of these (kcal/mol) |
| --- | --- |
| Clc1ccc(Cc2ccccc2)nn1 | 24.3 |
| C=Cc1cc(-c2ccc(Cl)cc2)[nH]n1 | 19.0 |
| Clc1cnc(Cc2ccccc2)cn1 | 6.4 |
| Clc1ncc(Cc2ccccc2)cn1 | 4.3 |
| Clc1cnc(Cc2ccccc2)nc1 | 3.5 |
| Clc1nccc(Cc2ccccc2)n1 | 1.2 |
| Clc1ccnc(Cc2ccccc2)n1 | 0.0 |